# Computed reaction energies (gas phase, 298.15 K, from a machine-learned potential, ±3 kJ/mol)

{"reaction": "C#CCC=CC=NC1CC1 + [H][H] ⇌ C#CCC=CCNC1CC1", "type": "hydrogenation of the C=N bond", "reaction_enthalpy_kj_per_mol": -64.4, "gibbs_energy_of_reaction_kj_per_mol": -27.2}